## Bonds broken and formed, calculated (isolated molecules, 298.15 K, bond dissociation enthalpies in kJ/mol, ±2 kJ/mol)

CCCOc1cccc(CC)c1 + ClCl → CCCOc1cccc(CCl)c1 + CCl; broken C-C in CCCOc1cccc(CC)c1 323.7, Cl-Cl in ClCl 242.0; formed C-Cl in CCCOc1cccc(CCl)c1 299.6, C-Cl in CCl 349.7; ΔH 565.7 - 649.3 = -83.6 kJ/mol